Computed conformers (gas phase, atoms numbered as in the SMILES, hydrogens last, machine-learned potential, ±0.1 kcal/mol)

OC[C@@H](O[C@H]1CC[C@@H](O)OC1)c1nnns1:

conformer: shape | energy above the lowest (kcal/mol)
1: H17-O1-C2-C3 60°; O1-C2-C3-O4 171°; C2-C3-O4-C5 -89°; C3-O4-C5-C6 154°; C7-C8-O9-H27 -177°; O4 on C5 equatorial; O9 on C8 axial; hydrogen bond O1-H···N13 2.13 Å | 0.00
2: H17-O1-C2-C3 -177°; O1-C2-C3-O4 67°; C2-C3-O4-C5 -100°; C3-O4-C5-C6 156°; C7-C8-O9-H27 -177°; O4 on C5 equatorial; O9 on C8 axial | 1.83
3: H17-O1-C2-C3 -84°; O1-C2-C3-O4 -63°; C2-C3-O4-C5 -161°; C3-O4-C5-C6 83°; C7-C8-O9-H27 -178°; O4 on C5 equatorial; O9 on C8 axial | 2.63
4: H17-O1-C2-C3 168°; O1-C2-C3-O4 175°; C2-C3-O4-C5 -155°; C3-O4-C5-C6 88°; C7-C8-O9-H27 -179°; O4 on C5 equatorial; O9 on C8 axial | 2.96
5: H17-O1-C2-C3 -62°; O1-C2-C3-O4 -169°; C2-C3-O4-C5 -146°; C3-O4-C5-C6 170°; C7-C8-O9-H27 -177°; O4 on C5 equatorial; O9 on C8 axial | 3.18

OC[C@@H](O[C@H]1CC[C@H](O)OC1)c1nnns1:

1: H17-O1-C2-C3 52°; O1-C2-C3-O4 -56°; C2-C3-O4-C5 -92°; C3-O4-C5-C6 155°; C7-C8-O9-H27 -176°; O4 on C5 equatorial; O9 on C8 equatorial | 0.00
2: H17-O1-C2-C3 60°; O1-C2-C3-O4 -56°; C2-C3-O4-C5 -144°; C3-O4-C5-C6 169°; C7-C8-O9-H27 -64°; O4 on C5 equatorial; O9 on C8 equatorial | 0.09
3: H17-O1-C2-C3 -56°; O1-C2-C3-O4 61°; C2-C3-O4-C5 -163°; C3-O4-C5-C6 64°; C7-C8-O9-H27 176° | 0.23
4: H17-O1-C2-C3 -171°; O1-C2-C3-O4 71°; C2-C3-O4-C5 -146°; C3-O4-C5-C6 80°; C7-C8-O9-H27 -175°; O4 on C5 equatorial; O9 on C8 equatorial | 0.97
5: H17-O1-C2-C3 57°; O1-C2-C3-O4 -55°; C2-C3-O4-C5 -134°; C3-O4-C5-C6 175°; C7-C8-O9-H27 176° | 1.34

OC[C@@H](Sc1cn[nH]n1)B(O)O:

1: H13-O1-C2-C3 -59°; O1-C2-C3-S4 56°; C2-C3-S4-C5 67°; C3-S4-C5-C6 89°; C2-C3-B10-O11 -164° | 0.00
2: H13-O1-C2-C3 -69°; O1-C2-C3-S4 -177°; C2-C3-S4-C5 -79°; C3-S4-C5-C6 179°; C2-C3-B10-O11 121° | 2.83
3: H13-O1-C2-C3 -69°; O1-C2-C3-S4 176°; C2-C3-S4-C5 72°; C3-S4-C5-C6 -87°; C2-C3-B10-O11 142° | 4.01
4: H13-O1-C2-C3 -166°; O1-C2-C3-S4 68°; C2-C3-S4-C5 -102°; C3-S4-C5-C6 43°; C2-C3-B10-O11 137° | 4.84
5: H13-O1-C2-C3 -68°; O1-C2-C3-S4 -178°; C2-C3-S4-C5 -174°; C3-S4-C5-C6 96°; C2-C3-B10-O11 132° | 5.21

OC[C@@H](Sc1nnn[nH]1)C(F)(F)F:

1: H14-O1-C2-C3 45°; O1-C2-C3-S4 51°; C2-C3-S4-C5 -91°; C3-S4-C5-N6 15°; C2-C3-C10-F11 50°; hydrogen bond O1-H···N6 2.10 Å | 0.00
2: H14-O1-C2-C3 -70°; O1-C2-C3-S4 -46°; C2-C3-S4-C5 -147°; C3-S4-C5-N6 16°; C2-C3-C10-F11 -54° | 0.19
3: H14-O1-C2-C3 71°; O1-C2-C3-S4 -85°; C2-C3-S4-C5 63°; C3-S4-C5-N6 -51°; C2-C3-C10-F11 163°; hydrogen bond O1-H···N6 1.91 Å | 0.47
4: H14-O1-C2-C3 68°; O1-C2-C3-S4 -59°; C2-C3-S4-C5 -85°; C3-S4-C5-N6 4°; C2-C3-C10-F11 -75° | 1.34
5: H14-O1-C2-C3 71°; O1-C2-C3-S4 165°; C2-C3-S4-C5 -85°; C3-S4-C5-N6 2°; C2-C3-C10-F11 50° | 1.73

OC[C@@H](c1cnn[nH]1)[C@]1(C(F)F)C[C@H](C(F)F)CN1:

1: H20-O1-C2-C3 -55°; O1-C2-C3-C4 -62°; C2-C3-C4-C5 -142°; C2-C3-C9-C10 -180°; C3-C9-C10-F11 -42°; hydrogen bond O1-H···N19 1.99 Å; hydrogen bond N8-H···O1 2.08 Å | 0.00
2: H20-O1-C2-C3 -169°; O1-C2-C3-C4 -66°; C2-C3-C4-C5 -137°; C2-C3-C9-C10 59°; C3-C9-C10-F11 173°; hydrogen bond N8-H···O1 2.18 Å | 1.50
3: H20-O1-C2-C3 170°; O1-C2-C3-C4 -60°; C2-C3-C4-C5 41°; C2-C3-C9-C10 -175°; C3-C9-C10-F11 -168°; hydrogen bond N19-H···O1 2.29 Å | 2.31
4: H20-O1-C2-C3 159°; O1-C2-C3-C4 150°; C2-C3-C4-C5 17°; C2-C3-C9-C10 55°; C3-C9-C10-F11 -79° | 2.71
5: H20-O1-C2-C3 -78°; O1-C2-C3-C4 -54°; C2-C3-C4-C5 -145°; C2-C3-C9-C10 -66°; C3-C9-C10-F11 75°; hydrogen bond N8-H···O1 2.06 Å | 2.73

OC[C@@H](c1cnns1)c1cccc(O)c1CNc1cnno1:

1: H23-O1-C2-C3 63°; O1-C2-C3-C4 -56°; C2-C3-C4-C5 97°; C2-C3-C9-C10 -18°; C12-C13-O14-H31 -4° | 0.00
2: H23-O1-C2-C3 60°; O1-C2-C3-C4 174°; C2-C3-C4-C5 -91°; C2-C3-C9-C10 -26°; C12-C13-O14-H31 -1° | 1.78
3: H23-O1-C2-C3 -157°; O1-C2-C3-C4 178°; C2-C3-C4-C5 102°; C2-C3-C9-C10 -17°; C12-C13-O14-H31 -4° | 1.88
4: H23-O1-C2-C3 -172°; O1-C2-C3-C4 171°; C2-C3-C4-C5 90°; C2-C3-C9-C10 -7°; C12-C13-O14-H31 -156° | 1.97
5: H23-O1-C2-C3 69°; O1-C2-C3-C4 -56°; C2-C3-C4-C5 -81°; C2-C3-C9-C10 -18°; C12-C13-O14-H31 153° | 2.79